Calculated proton affinities (isolated molecules, 298.15 K, ±1.9 kJ/mol)

**CC(=O)C(C)CCBr**

ion formed,atom,proton affinity (kJ/mol)
CC(=[OH+])C(C)CCBr,O,845.8

**CSC(=O)C(=O)O**

ion formed,atom,proton affinity (kJ/mol)
CSC(=[OH+])C(=O)O,O,806.7
CSC(=O)C(O)=[OH+],O,779.7
C[SH+]C(=O)C(=O)O,S,737.4
CSC(=O)C(=O)[OH2+],O,704.4

**O=C(O)c1ccc(S)s1**

ion formed,atom,proton affinity (kJ/mol)
OC(=[OH+])c1ccc(S)s1,O,839.0
O=C(O)c1ccc([SH2+])s1,S,758.1

**C=CC1C=CCOO1**

ion formed,atom,proton affinity (kJ/mol)
C=CC1C=CCO[OH+]1,O,783.2
C=CC1C=CC[OH+]O1,O,777.6

**CCCC#CCCO**

ion formed,atom,proton affinity (kJ/mol)
CCCC#CCC[OH2+],O,809.9